Geometry, computed (gas phase, Å, at the energy minimum)

22
C8H11NO2
H -0.19 -2.36 -0.96
C 1.15 -1.21 1.08
C 0.83 0.73 -1.80
O -2.68 0.16 0.37
H 2.32 0.37 0.16
H -1.03 -1.52 1.20
H 1.50 -1.19 -2.14
C -1.76 0.89 0.61
H -1.38 2.73 1.62
H 2.89 -1.24 -0.25
O -0.50 0.45 0.84
H -1.22 2.79 -0.13
H 1.30 -2.29 1.17
N 0.64 1.81 -2.16
H 1.37 -0.76 2.04
C 2.00 -0.64 -0.07
H -1.13 -0.92 -1.37
C -1.81 2.38 0.68
C 1.07 -0.63 -1.31
H -2.84 2.71 0.60
C -0.25 -1.28 -0.84
C -0.28 -0.96 0.65

Structure: CC(=O)O[C@@H]1CC[C@H](C#N)C1

24
C8H12O4
H 1.85 -1.60 -0.77
O -2.63 0.73 -1.75
C 0.39 -0.04 -1.31
H 0.26 -1.77 -0.03
H -4.61 -0.45 -0.64
H -0.67 1.83 -0.87
C 2.91 0.08 0.80
O 3.62 -0.94 1.33
H -3.46 -1.51 0.21
H 1.17 0.52 -1.83
H 4.55 -0.72 1.19
C 0.61 1.11 0.77
C 1.43 -0.19 0.88
O -1.52 0.25 0.15
C -0.35 0.91 -0.39
C -3.75 -0.48 0.01
H 1.24 -0.73 1.80
O 3.44 1.03 0.30
H -0.26 -0.49 -2.06
C 1.01 -1.05 -0.34
H -3.98 -0.01 0.96
H 0.07 1.35 1.69
C -2.60 0.23 -0.65
H 1.27 1.94 0.54

Structure: CC(=O)O[C@@H]1CC[C@@H](C(=O)O)C1

33
C11H20O2
H -0.14 -3.22 -0.58
O 1.00 -1.02 1.60
H 2.07 1.15 2.61
C 1.89 0.33 3.30
H 1.34 1.32 -0.30
H -1.96 2.69 -1.39
H -1.31 -0.03 1.09
C -0.59 1.01 -1.27
C -0.69 -0.51 -0.99
H 2.79 -0.28 3.33
O -0.30 -0.67 3.41
C 0.55 -2.45 -0.22
H 1.51 -2.92 -0.01
H 0.39 2.78 -0.54
H 1.67 0.71 4.29
C -1.99 1.62 -1.17
C -0.07 1.22 -2.69
H -2.41 1.50 -0.17
C -0.06 -1.80 1.01
C 0.62 -1.29 -1.22
H 1.49 -0.67 -0.98
H -0.07 2.28 -2.94
C 0.33 1.73 -0.28
C 0.74 -0.49 2.81
C -1.15 -0.89 0.44
H -2.09 -1.44 0.41
H 0.73 -1.63 -2.24
H -0.43 -2.49 1.76
H -0.70 0.70 -3.42
H 0.95 0.85 -2.80
H -1.43 -0.89 -1.70
H -2.67 1.15 -1.88
H -0.04 1.66 0.74

Structure: CC(=O)O[C@@H]1CC[C@H](C(C)(C)C)C1

24
C8H11F3O2
O 2.17 -0.64 2.27
H 0.85 0.95 -1.45
O 0.45 0.45 1.30
H 2.74 1.63 3.32
H 1.02 2.11 3.21
C 0.32 0.01 -1.57
F -1.88 -1.59 -2.54
C 0.86 -1.03 -0.58
F -1.97 0.39 -3.38
H -1.83 -1.52 -0.03
C 1.88 1.72 2.66
H 0.11 -1.58 1.41
H -1.40 1.26 -1.06
C 1.55 0.38 2.08
H -1.98 -0.01 0.86
H 0.43 -0.30 -2.60
H 0.64 -2.04 -0.93
H 1.93 -0.96 -0.40
C -1.36 -0.55 0.15
F -3.38 -0.20 -1.86
C -2.10 -0.30 -2.24
C 0.04 -0.79 0.68
C -1.17 0.20 -1.17
H 2.10 2.42 1.86

Structure: CC(=O)O[C@@H]1CC[C@@H](C(F)(F)F)C1

24
C8H11F3O2
C -2.25 -0.38 -0.24
H 2.45 0.21 1.38
H -0.24 -0.83 1.55
H 0.40 0.57 2.38
C 1.90 -1.44 0.24
C 0.27 0.12 1.40
C -0.54 1.07 0.52
H 2.58 1.44 -0.65
C 1.61 0.96 -0.49
F 3.06 -1.53 -0.43
H -1.98 -1.78 -1.81
H 0.86 2.66 0.63
O -1.17 0.35 -0.56
O -2.72 -0.42 0.87
H 1.34 0.44 -1.41
H -3.02 -0.42 -2.22
C 1.64 -0.03 0.69
C 0.51 1.95 -0.12
H 0.12 2.51 -0.97
C -2.77 -1.13 -1.43
H -1.31 1.60 1.08
F 0.94 -1.91 -0.57
F 1.98 -2.28 1.28
H -3.63 -1.71 -1.14

Structure: CC(=O)O[C@@H]1CC[C@H](C(F)(F)F)C1

24
C8H14O2
C -1.10 1.25 0.99
O 1.22 -0.57 -0.66
H -0.92 1.54 2.03
C 2.43 -0.14 -1.05
C -1.41 -0.24 0.84
C -2.80 -0.64 1.29
C 0.11 1.50 0.08
H 3.50 -1.36 0.33
H 0.06 2.45 -0.43
H 3.27 -2.09 -1.25
H -0.67 -0.82 1.40
H 1.04 1.49 0.64
H -3.56 -0.08 0.74
H -2.94 -0.44 2.36
C 0.12 0.33 -0.93
C 3.49 -1.15 -0.74
H -1.96 1.82 0.64
H -2.99 -1.70 1.13
O 2.61 0.92 -1.59
H 4.46 -0.77 -1.05
C -1.15 -0.45 -0.65
H 0.22 0.66 -1.96
H -1.97 -0.01 -1.22
H -1.06 -1.50 -0.95

Structure: CC(=O)O[C@@H]1CC[C@@H](C)C1